Electron affinities of radicals (calculated, gas phase, 298.15 K, ±2 kJ/mol):

radical: anion; electron affinity (kJ/mol)
C=CC=C([CH]C#N)C=O: C=CC=C(C=O)[CH-]C#N; 218.6